Proton affinities (computed, isolated molecules, 298.15 K, machine-learned potential, ±1.9 kJ/mol)

CS(=O)(=O)C=CC=O

{"ion_formed": "CS(=O)(=[OH+])C=CC=O", "atom": "O", "proton_affinity_kj_per_mol": 816}
{"ion_formed": "CS(=O)(=O)C=CC=[OH+]", "atom": "O", "proton_affinity_kj_per_mol": 815}

C1CCC2SC2C1

{"ion_formed": "C1CCC2[SH+]C2C1", "atom": "S", "proton_affinity_kj_per_mol": 853}

Cc1cscc1CN

{"ion_formed": "Cc1cscc1C[NH3+]", "atom": "N", "proton_affinity_kj_per_mol": 921}

CCC(C)(C)CN(C)C

{"ion_formed": "CCC(C)(C)C[NH+](C)C", "atom": "N", "proton_affinity_kj_per_mol": 974}

N#CCC(O)CCN

{"ion_formed": "N#CCC(O)CC[NH3+]", "atom": "N", "proton_affinity_kj_per_mol": 939}
{"ion_formed": "[NH+]#CCC(O)CCN", "atom": "N", "proton_affinity_kj_per_mol": 827}

CC(C)(C#N)CCl

{"ion_formed": "CC(C)(C#[NH+])CCl", "atom": "N", "proton_affinity_kj_per_mol": 800}

OC1CCCC1Cl

{"ion_formed": "[OH2+]C1CCCC1Cl", "atom": "O", "proton_affinity_kj_per_mol": 794}